**Bonds broken and formed, computed (isolated molecules, 298.15 K, bond dissociation enthalpies in kcal/mol, ±0.5 kcal/mol)**

CNS(=O)(=O)CC(C)=O + hydrogen sulfide (S) -> CC(=O)CS(=O)(=O)NCS + hydrogen ([H][H])
Broken: C-H in CNS(=O)(=O)CC(C)=O 96.3, S-H in hydrogen sulfide (S) 90.9
Formed: C-S in CC(=O)CS(=O)(=O)NCS 69.3, H-H in hydrogen ([H][H]) 104.1
ΔH = 187.2 - 173.4 = 13.8 kcal/mol

CNS(=O)(=O)CC(C)C + hydrogen peroxide (OO) -> CNO + CC(C)CS(=O)(=O)O
Broken: N-S in CNS(=O)(=O)CC(C)C 73.4, O-O in hydrogen peroxide (OO) 50.1
Formed: N-O in CNO 63.0, S-O in CC(C)CS(=O)(=O)O 89.2
ΔH = 123.5 - 152.2 = -28.7 kcal/mol

CNS(=O)(=O)CC(N)=O + hydrogen bromide (Br) -> CNS(=O)(=O)CBr + formamide (NC=O)
Broken: C-C in CNS(=O)(=O)CC(N)=O 90.0, Br-H in hydrogen bromide (Br) 87.2
Formed: C-Br in CNS(=O)(=O)CBr 69.3, C-H in formamide (NC=O) 93.8
ΔH = 177.2 - 163.1 = 14.1 kcal/mol

CNS(=O)(=O)CC1CC1 + methane (C) -> CS(=O)(=O)CC1CC1 + methylamine (CN)
Broken: S-N in CNS(=O)(=O)CC1CC1 74.2, C-H in methane (C) 104.7
Formed: S-C in CS(=O)(=O)CC1CC1 71.7, N-H in methylamine (CN) 99.5
ΔH = 178.9 - 171.2 = 7.7 kcal/mol